Enthalpies of isomers, computed (isolated molecules, 298.15 K)

C4H6N2O3 (±0.19 kcal/mol):

| isomer | ΔH relative to the lowest isomer listed (kcal/mol) |
| --- | --- |
| NC(=O)[C@H]1N[C@@H]1C(=O)O | 0.0 |
| NC(=O)[C@H]1N[C@H]1C(=O)O | 3.9 |

C7H12N2O2 (±0.2 kcal/mol):

| isomer | ΔH relative to the lowest isomer listed (kcal/mol) |
| --- | --- |
| CC(=O)O/N=C\C=C\N(C)C | 0.0 |
| CC(=O)O/N=C/C=C/N(C)C | 0.8 |
| CC(=O)O/N=C/C=C\N(C)C | 5.6 |
| CC(=O)O/N=C\C=C/N(C)C | 5.7 |

C12H19NSi (±0.2 kcal/mol):

| isomer | ΔH relative to the lowest isomer listed (kcal/mol) |
| --- | --- |
| Cc1ccc(/C=N/C[Si](C)(C)C)cc1 | 0.0 |
| Cc1ccc(/C=N\C[Si](C)(C)C)cc1 | 6.0 |

C9H18O3 (±0.5 kcal/mol):

| isomer | ΔH relative to the lowest isomer listed (kcal/mol) |
| --- | --- |
| CC(=O)O[C@H](CCO)CC(C)C | 0.0 |
| COC[C@H](CC(C)C)OC(C)=O | 12.3 |

C12H12OS (±0.2 kcal/mol):

| isomer | ΔH relative to the lowest isomer listed (kcal/mol) |
| --- | --- |
| C=C[C@H](C=O)S/C=C/c1ccccc1 | 0.0 |
| C=C[C@H](C=O)S/C=C\c1ccccc1 | 0.8 |

C8H14OS (±0.5 kcal/mol):

| isomer | ΔH relative to the lowest isomer listed (kcal/mol) |
| --- | --- |
| C1CC[C@H]2OCSC[C@@H]2C1 | 0.0 |
| C1CS[C@H]2COCC[C@@H]2C1 | 1.6 |
| C1CC[C@H]2SCOC[C@@H]2C1 | 1.9 |
| C1CC[C@H]2OCC[C@H]2SC1 | 7.2 |
| C1C[C@H]2CCS[C@@H]2CCO1 | 8.0 |
| C1CO[C@H]2CCC[C@H]2SC1 | 9.9 |